Computed bonds broken and formed (isolated molecules, 298.15 K, bond dissociation enthalpies in kJ/mol, from a machine-learned potential, ±2 kJ/mol)

ClCC1CCCO1 + chlorine, ClCl -> hydrogen chloride, Cl + ClC(Cl)C1CCCO1: ΔH -114.6 kJ/mol
  broken: H-C in ClCC1CCCO1 412.9, Cl-Cl in chlorine, ClCl 242.0
  formed: H-Cl in hydrogen chloride, Cl 431.1, C-Cl in ClC(Cl)C1CCCO1 338.4